Relaxed molecules, computed positions (Å). Atoms in the order of the SMILES, hydrogens last

Positions:
O1 1.08 1.52 2.04
C2 0.27 1.09 1.29
O3 -0.99 0.77 1.65
C4 -1.74 0.31 0.51
C5 -0.70 -0.18 -0.49
C6 -0.35 -1.63 -0.22
F7 -1.49 -2.39 -0.42
C8 0.43 0.81 -0.21
C9 1.83 0.40 -0.59
F10 1.85 -0.02 -1.87
F11 2.29 -0.61 0.16
F12 2.68 1.41 -0.48
H13 -2.32 1.14 0.12
H14 -2.41 -0.47 0.85
H15 -1.06 -0.10 -1.51
H16 -0.02 -1.78 0.81
H17 0.42 -2.00 -0.90
H18 0.23 1.74 -0.73

Bonds of each atom but hydrogen, with their lengths:
O1: C2 1.18
C2: O1 1.18, O3 1.35, C8 1.53
O3: C2 1.35, C4 1.44
C4: O3 1.44, C5 1.52, H13 1.09, H14 1.08
C5: C4 1.52, C6 1.52, C8 1.53, H15 1.08
C6: C5 1.52, F7 1.38, H16 1.09, H17 1.09
F7: C6 1.38
C8: C2 1.53, C5 1.53, C9 1.51, H18 1.08
C9: C8 1.51, F10 1.35, F11 1.34, F12 1.32
F10: C9 1.35
F11: C9 1.34
F12: C9 1.32

Double bond: O1=C2

C5 [C@H]: H15, C6, C8 anticlockwise seen from C4

SMILES: O=C1OC[C@H](CF)[C@@H]1C(F)(F)F


Positions:
C1 2.29 -1.51 2.05
C2 1.44 -1.13 0.93
C3 0.74 -0.82 -0.01
C4 -0.13 -0.46 -1.12
C5 -1.37 -1.36 -1.09
O6 -1.48 -2.47 -1.50
O7 -2.39 -0.68 -0.51
C8 -1.97 0.63 -0.11
C9 -0.75 0.93 -0.98
C10 0.14 1.99 -0.40
F11 -0.57 3.13 -0.22
F12 1.15 2.27 -1.26
H13 3.30 -1.72 1.71
H14 2.34 -0.72 2.80
H15 1.90 -2.41 2.53
H16 0.39 -0.60 -2.07
H17 -1.72 0.62 0.95
H18 -2.80 1.31 -0.28
H19 -1.08 1.28 -1.96
H20 0.58 1.71 0.56

Bonds of each atom but hydrogen, with their lengths:
C1: C2 1.46, H13 1.09, H14 1.09, H15 1.09
C2: C1 1.46, C3 1.21
C3: C2 1.21, C4 1.46
C4: C3 1.46, C5 1.53, C9 1.53, H16 1.09
C5: C4 1.53, O6 1.19, O7 1.36
O6: C5 1.19
O7: C5 1.36, C8 1.43
C8: O7 1.43, C9 1.53, H17 1.09, H18 1.09
C9: C4 1.53, C8 1.53, C10 1.50, H19 1.09
C10: C9 1.50, F11 1.36, F12 1.36, H20 1.09
F11: C10 1.36
F12: C10 1.36

Double bond: C5=O6
Triple bond: C2#C3

SMILES: CC#C[C@H]1C(=O)OC[C@H]1C(F)F


Positions:
C1 1.91 -0.99 -1.72
C2 0.51 -0.51 -1.50
O3 -0.32 -0.50 -2.38
C4 0.20 -0.03 -0.12
C5 -1.03 0.40 0.18
C6 -1.43 0.89 1.52
O7 -0.35 0.93 2.38
Br8 -2.85 -0.33 2.21
H9 2.13 -1.82 -1.05
H10 2.62 -0.20 -1.49
H11 2.04 -1.30 -2.76
H12 0.98 -0.04 0.63
H13 -1.80 0.39 -0.58
H14 -1.95 1.84 1.46
H15 -0.65 1.27 3.23

Bonds of each atom but hydrogen, with their lengths:
C1: C2 1.50, H9 1.09, H10 1.09, H11 1.09
C2: C1 1.50, O3 1.21, C4 1.49
O3: C2 1.21
C4: C2 1.49, C5 1.34, H12 1.08
C5: C4 1.34, C6 1.48, H13 1.08
C6: C5 1.48, O7 1.38, Br8 2.00, H14 1.08
O7: C6 1.38, H15 0.96
Br8: C6 2.00

Double bonds: C2=O3, C4=C5

C6 [C@H]: H14, O7, Br8 anticlockwise seen from C5
C4=C5 E: C2 and C6 on opposite sides

SMILES: CC(=O)/C=C/[C@H](O)Br